Computed deprotonation enthalpies of CC(C)(C)c1oc(C(=O)O)cc1CN (isolated molecules, 298.15 K, from a machine-learned potential, ±2 kJ/mol)

ion formed	atom	deprotonation enthalpy (kJ/mol)
CC(C)(C)c1oc(C(=O)[O-])cc1CN	O	1416
CC(C)(C)c1oc(C(=O)O)cc1C[NH-]	N	1593